Conformers, computed (gas phase, atoms numbered as in the SMILES, hydrogens last, from a machine-learned potential, ±0.004 eV)

C=C[C@@H](Cl)O/C=C/[S@](C)=O

conformer: shape, energy above the lowest (eV)
1: C1-C2-C3-Cl4 -125°; C2-C3-O5-C6 164°; C3-O5-C6-C7 8°; C6-C7-S8-C9 118°, 0.000
2: C1-C2-C3-Cl4 114°; C2-C3-O5-C6 165°; C3-O5-C6-C7 6°; C6-C7-S8-C9 -128°, 0.009
3: C1-C2-C3-Cl4 113°; C2-C3-O5-C6 167°; C3-O5-C6-C7 169°; C6-C7-S8-C9 115°, 0.019
4: C1-C2-C3-Cl4 -125°; C2-C3-O5-C6 166°; C3-O5-C6-C7 168°; C6-C7-S8-C9 116°, 0.023
5: C1-C2-C3-Cl4 9°; C2-C3-O5-C6 164°; C3-O5-C6-C7 167°; C6-C7-S8-C9 116°, 0.053

C=C[C@@H](Cl)O/C=C\[S@](C)=O

1: C1-C2-C3-Cl4 -125°; C2-C3-O5-C6 167°; C3-O5-C6-C7 163°; C6-C7-S8-C9 -78°, 0.000
2: C1-C2-C3-Cl4 -126°; C2-C3-O5-C6 168°; C3-O5-C6-C7 -168°; C6-C7-S8-C9 -98°, 0.006
3: C1-C2-C3-Cl4 113°; C2-C3-O5-C6 168°; C3-O5-C6-C7 165°; C6-C7-S8-C9 -78°, 0.013
4: C1-C2-C3-Cl4 114°; C2-C3-O5-C6 169°; C3-O5-C6-C7 -165°; C6-C7-S8-C9 -87°, 0.015
5: C1-C2-C3-Cl4 -145°; C2-C3-O5-C6 -64°; C3-O5-C6-C7 156°; C6-C7-S8-C9 69°, 0.036